Computed electron affinities of radicals (gas phase, 298.15 K, ±2 kJ/mol)

| radical | anion | electron affinity (kJ/mol) |
| --- | --- | --- |
| C=CN1CCOC(C[NH])C1 | C=CN1CCOC(C[NH-])C1 | 99 |
| C=CN1CCO[C](C=O)C1 | C=CN1CCO[C-](C=O)C1 | 160 |
| C=CN1CCOC(C[O])C1 | C=CN1CCOC(C[O-])C1 | 210 |